Computed electron affinities of radicals (isolated molecules, 298.15 K, ±2 kJ/mol):

radical: anion | electron affinity (kJ/mol)
- O=C([N]CCl)c1cccc(Br)c1: O=C([N-]CCl)c1cccc(Br)c1 | 355.2